# Computed reaction energies (gas phase, 298.15 K, ±0.03 eV)

reaction	type	heat of reaction (eV)	Gibbs energy of reaction (eV)
CC(O)(C#N)COS(=O)(=O)O -> CC(=O)COS(=O)(=O)O + hydrogen cyanide, C#N	reverse of the addition of hydrogen cyanide to the carbonyl group	0.378	-0.115
COC(C)(O)COS(=O)(=O)O -> CC(=O)COS(=O)(=O)O + methanol, CO	reverse of the addition of methanol to the carbonyl group	0.483	-0.128
acetone, CC(C)=O + COS(=O)(=O)O -> CC(=O)COS(=O)(=O)O + methane, C	reverse of the exchange of groups with methane	-0.269	-0.121
CC(O)(O)COS(=O)(=O)O -> CC(=O)COS(=O)(=O)O + water, O	reverse of the hydration of the carbonyl group	0.318	-0.224
CC(C)(C)C(Cl)OS(=O)(=O)O + hydrogen chloride, Cl -> CC(C)(C)COS(=O)(=O)O + chlorine, ClCl	reverse of the chlorination of a saturated carbon	1.258	1.220
CC(C)(C)CO + O=S(=O)(O)O -> CC(C)(C)COS(=O)(=O)O + water, O	reverse of the hydrolysis of the sulfonate or sulfate	-0.280	-0.224
CC(C)(CCl)COS(=O)(=O)O + hydrogen chloride, Cl -> CC(C)(C)COS(=O)(=O)O + chlorine, ClCl	reverse of the chlorination of a saturated carbon	1.259	1.217
neopentane, CC(C)(C)C + COS(=O)(=O)O -> CC(C)(C)COS(=O)(=O)O + methane, C	reverse of the exchange of groups with methane	-0.265	-0.228
propane, CCC + CCOS(=O)(=O)O -> CC(C)COS(=O)(=O)O + methane, C	reverse of the exchange of groups with methane	-0.198	-0.112
CC(C)(Cl)COS(=O)(=O)O + hydrogen chloride, Cl -> CC(C)COS(=O)(=O)O + chlorine, ClCl	reverse of the chlorination of a saturated carbon	1.382	1.305
CC(CCl)COS(=O)(=O)O + hydrogen chloride, Cl -> CC(C)COS(=O)(=O)O + chlorine, ClCl	reverse of the chlorination of a saturated carbon	1.248	1.201
CC(C)CO + O=S(=O)(O)O -> CC(C)COS(=O)(=O)O + water, O	reverse of the hydrolysis of the sulfonate or sulfate	-0.275	-0.222
CC(Cl)COS(=O)(=O)O + hydrogen chloride, Cl -> CCCOS(=O)(=O)O + chlorine, ClCl	reverse of the chlorination of a saturated carbon	1.285	1.252
1-propanol, CCCO + O=S(=O)(O)O -> CCCOS(=O)(=O)O + water, O	reverse of the hydrolysis of the sulfonate or sulfate	-0.274	-0.223
ethane, CC + CCOS(=O)(=O)O -> CCCOS(=O)(=O)O + methane, C	reverse of the exchange of groups with methane	-0.118	-0.073
O=S(=O)(O)OCCCCl + hydrogen chloride, Cl -> CCCOS(=O)(=O)O + chlorine, ClCl	reverse of the chlorination of a saturated carbon	1.244	1.200
CN(CCl)COS(=O)(=O)O + hydrogen chloride, Cl -> CN(C)COS(=O)(=O)O + chlorine, ClCl	reverse of the chlorination of a saturated carbon	1.355	1.346
CN(C)C(Cl)OS(=O)(=O)O + hydrogen chloride, Cl -> CN(C)COS(=O)(=O)O + chlorine, ClCl	reverse of the chlorination of a saturated carbon	1.145	1.165
CN(C)CO + O=S(=O)(O)O -> CN(C)COS(=O)(=O)O + water, O	reverse of the hydrolysis of the sulfonate or sulfate	-0.390	-0.296
methyl acetate, COC(C)=O + COS(=O)(=O)O -> COC(=O)COS(=O)(=O)O + methane, C	reverse of the exchange of groups with methane	-0.224	-0.043
COC(=O)CO + O=S(=O)(O)O -> COC(=O)COS(=O)(=O)O + water, O	reverse of the hydrolysis of the sulfonate or sulfate	-0.240	-0.132
CCOS(=O)(=O)O + methyl formate, COC=O -> COC(=O)COS(=O)(=O)O + methane, C	reverse of the exchange of groups with methane	-0.382	-0.230
methanol, CO + O=C(O)COS(=O)(=O)O -> COC(=O)COS(=O)(=O)O + water, O	reverse of the hydrolysis of the C(=O)-O bond	-0.262	-0.207
CCOS(=O)(=O)O + dimethyl ether, COC -> COCCOS(=O)(=O)O + methane, C	reverse of the exchange of groups with methane	-0.378	-0.226
COCCO + O=S(=O)(O)O -> COCCOS(=O)(=O)O + water, O	reverse of the hydrolysis of the sulfonate or sulfate	-0.354	-0.235
O=S(=O)(O)OCCOCCl + hydrogen chloride, Cl -> COCCOS(=O)(=O)O + chlorine, ClCl	reverse of the chlorination of a saturated carbon	1.301	1.277
CCOC + COS(=O)(=O)O -> COCCOS(=O)(=O)O + methane, C	reverse of the exchange of groups with methane	-0.392	-0.220
CS(=O)C(Cl)OS(=O)(=O)O + hydrogen chloride, Cl -> CS(=O)COS(=O)(=O)O + chlorine, ClCl	reverse of the chlorination of a saturated carbon	1.145	1.123
CS(=O)CO + O=S(=O)(O)O -> CS(=O)COS(=O)(=O)O + water, O	reverse of the hydrolysis of the sulfonate or sulfate	-0.331	-0.237
O=S(CCl)COS(=O)(=O)O + hydrogen chloride, Cl -> CS(=O)COS(=O)(=O)O + chlorine, ClCl	reverse of the chlorination of a saturated carbon	0.919	0.903
O=S(=O)(O)OCc1ccc(CCl)cc1 + hydrogen chloride, Cl -> Cc1ccc(COS(=O)(=O)O)cc1 + chlorine, ClCl	reverse of the chlorination of a saturated carbon	1.138	1.091
Cc1ccc(COS(=O)(=O)O)cc1Cl + hydrogen chloride, Cl -> Cc1ccc(COS(=O)(=O)O)cc1 + chlorine, ClCl	reverse of the chlorination of the aromatic ring	1.270	1.214
Cc1ccc(CO)cc1 + O=S(=O)(O)O -> Cc1ccc(COS(=O)(=O)O)cc1 + water, O	reverse of the hydrolysis of the sulfonate or sulfate	-0.286	-0.191
Cc1ccc(COS(=O)(=O)O)c(Cl)c1 + hydrogen chloride, Cl -> Cc1ccc(COS(=O)(=O)O)cc1 + chlorine, ClCl	reverse of the chlorination of the aromatic ring	1.228	1.204
hydrogen cyanide, C#N + CCCOS(=O)(=O)O -> N#CCCOS(=O)(=O)O + methane, C	reverse of the exchange of groups with methane	-0.330	-0.276
acetonitrile, CC#N + CCOS(=O)(=O)O -> N#CCCOS(=O)(=O)O + methane, C	reverse of the exchange of groups with methane	0.017	0.116
N#CC(Cl)COS(=O)(=O)O + hydrogen chloride, Cl -> N#CCCOS(=O)(=O)O + chlorine, ClCl	reverse of the chlorination of a saturated carbon	0.943	0.937
N#CCC(Cl)OS(=O)(=O)O + hydrogen chloride, Cl -> N#CCCOS(=O)(=O)O + chlorine, ClCl	reverse of the chlorination of a saturated carbon	1.177	1.165
N#CCO + O=S(=O)(O)O -> N#CCOS(=O)(=O)O + water, O	reverse of the hydrolysis of the sulfonate or sulfate	-0.055	0.015
NC(=O)COS(=O)(=O)O -> N#CCOS(=O)(=O)O + water, O	reverse of the addition of water to the C≡N bond	1.205	0.685
acetonitrile, CC#N + COS(=O)(=O)O -> N#CCOS(=O)(=O)O + methane, C	reverse of the exchange of groups with methane	0.200	0.277
hydrogen cyanide, C#N + CCOS(=O)(=O)O -> N#CCOS(=O)(=O)O + methane, C	reverse of the exchange of groups with methane	0.000	0.045
N#Cc1ccc(COS(=O)(=O)O)cc1Cl + hydrogen chloride, Cl -> N#Cc1ccc(COS(=O)(=O)O)cc1 + chlorine, ClCl	reverse of the chlorination of the aromatic ring	1.168	1.134
hydrogen cyanide, C#N + Cc1ccc(COS(=O)(=O)O)cc1 -> N#Cc1ccc(COS(=O)(=O)O)cc1 + methane, C	reverse of the exchange of groups with methane	-0.282	-0.243
N#Cc1ccc(COS(=O)(=O)O)cc1[N+](=O)[O-] + water, O -> N#Cc1ccc(COS(=O)(=O)O)cc1 + nitric acid, O[N+](=O)[O-]	reverse of the nitration of the aromatic ring with nitric acid	0.984	0.906
N#Cc1ccc(COS(=O)(=O)O)c([N+](=O)[O-])c1 + water, O -> N#Cc1ccc(COS(=O)(=O)O)cc1 + nitric acid, O[N+](=O)[O-]	reverse of the nitration of the aromatic ring with nitric acid	1.111	1.017